Distorted molecules, calculated forces (hartree/bohr, ±0.00018) and positions (bohr). Atoms in the order of the SMILES, hydrogens last

**C/N=C(\Cc1ccc(OC)cc1)N(C)C**

Energy above the relaxed shape: 0.0058 hartree

33
forces, positions
C 0.0023 -0.0219 -0.0396 5.085 -1.744 -3.455
N 0.0007 -0.0012 -0.0007 3.726 0.587 -3.959
C 0.0005 -0.0006 -0.0004 2.937 1.903 -2.086
C -0.0001 0.0003 0.0000 3.200 1.162 0.661
C -0.0008 -0.0004 -0.0003 0.943 -0.256 1.694
C 0.0002 0.0003 0.0004 0.414 -0.186 4.282
C 0.0003 0.0000 0.0001 -1.619 -1.481 5.291
C -0.0007 -0.0001 0.0005 -3.190 -2.899 3.717
O 0.0002 0.0001 -0.0001 -5.146 -4.099 4.876
C 0.0001 -0.0006 0.0000 -6.769 -5.539 3.318
C -0.0005 -0.0004 -0.0009 -2.702 -2.991 1.139
C 0.0006 0.0004 0.0004 -0.645 -1.667 0.152
N 0.0000 -0.0003 0.0000 1.843 4.235 -2.551
C -0.0001 0.0002 -0.0004 -0.208 5.105 -0.950
C 0.0002 0.0001 0.0000 1.510 4.902 -5.187
H 0.0005 -0.0008 -0.0018 6.999 -1.370 -2.776
H -0.0001 -0.0011 -0.0017 4.145 -2.963 -2.076
H -0.0037 0.0257 0.0441 5.265 -2.896 -5.388
H 0.0002 -0.0002 0.0000 4.889 -0.003 0.849
H 0.0001 0.0000 0.0000 3.531 2.846 1.798
H 0.0000 -0.0001 0.0000 1.613 0.915 5.523
H 0.0000 0.0000 -0.0001 -2.033 -1.416 7.290
H -0.0002 0.0002 0.0001 -5.742 -7.057 2.372
H 0.0000 0.0002 -0.0001 -7.693 -4.355 1.904
H 0.0002 0.0001 -0.0001 -8.184 -6.345 4.564
H 0.0003 0.0003 0.0004 -3.892 -4.062 -0.126
H 0.0000 0.0000 -0.0002 -0.298 -1.735 -1.863
H 0.0000 0.0001 0.0001 -0.400 7.141 -1.172
H 0.0000 -0.0001 0.0001 -2.011 4.220 -1.453
H 0.0001 0.0000 0.0002 0.164 4.706 1.026
H -0.0001 0.0000 0.0001 3.268 4.615 -6.201
H 0.0000 -0.0001 -0.0001 0.957 6.881 -5.283
H 0.0000 0.0000 0.0000 0.058 3.742 -6.099

**NCCSCC(N)=O**

Energy above the relaxed shape: 0.0136 hartree

18
forces, positions
N 0.0004 -0.0003 0.0001 0.422 4.840 -2.333
C -0.0008 -0.0002 -0.0004 0.023 3.536 0.059
C 0.0001 -0.0004 0.0004 1.936 1.424 0.366
S 0.0005 0.0011 0.0008 1.720 -1.007 -2.037
C 0.0177 0.0859 0.0811 -1.308 -2.356 -1.247
C 0.0007 0.0018 0.0014 -1.512 -3.513 1.377
N -0.0009 -0.0001 0.0003 0.548 -4.804 2.180
O 0.0000 -0.0005 0.0001 -3.450 -3.333 2.597
H -0.0002 0.0001 -0.0001 -0.857 6.239 -2.557
H -0.0001 0.0001 0.0002 0.187 3.615 -3.784
H 0.0001 0.0002 0.0003 0.322 4.884 1.589
H 0.0005 0.0001 -0.0001 -1.889 2.773 0.300
H 0.0000 0.0002 -0.0006 1.760 0.540 2.221
H 0.0001 0.0001 0.0001 3.842 2.177 0.172
H -0.0189 -0.0898 -0.0845 -1.588 -3.661 -2.473
H 0.0003 0.0015 0.0014 -2.820 -0.980 -1.427
H 0.0004 0.0001 -0.0002 2.188 -4.650 1.239
H 0.0000 0.0000 -0.0002 0.516 -5.538 3.927

**OC/C=C\OCc1ccc(Cl)cc1**

Energy above the relaxed shape: 0.0183 hartree

24
forces, positions
O -0.0002 -0.0003 0.0002 1.035 1.820 5.568
C 0.0003 0.0000 -0.0001 -0.659 0.035 6.625
C 0.0000 0.0002 0.0002 -1.840 -1.716 4.726
C -0.0003 -0.0002 -0.0004 -0.717 -2.575 2.647
O -0.0002 -0.0001 0.0000 1.744 -2.000 2.079
C 0.0008 -0.0006 -0.0001 2.371 -2.309 -0.513
C 0.0014 -0.0110 -0.0127 1.070 -0.436 -2.217
C 0.0047 -0.0025 0.0176 0.716 -1.021 -4.758
C 0.0048 -0.0343 -0.0434 -0.388 0.706 -6.399
C 0.0079 0.0475 0.1228 -1.187 2.972 -5.716
Cl -0.0106 0.0124 -0.0226 -2.535 5.203 -7.488
C -0.0010 -0.0224 -0.0477 -0.847 3.644 -2.933
C -0.0090 0.0172 -0.0086 0.271 1.904 -1.312
H 0.0000 0.0001 0.0000 2.194 0.886 4.527
H -0.0001 0.0000 0.0000 -2.134 1.130 7.548
H 0.0000 0.0001 0.0000 0.285 -1.074 8.098
H 0.0000 0.0000 -0.0001 -3.742 -2.370 5.078
H 0.0002 0.0000 0.0002 -1.663 -3.800 1.305
H 0.0000 0.0001 0.0001 4.413 -2.070 -0.600
H 0.0000 0.0003 0.0000 1.929 -4.240 -1.108
H -0.0003 0.0005 -0.0002 1.303 -2.844 -5.475
H 0.0028 -0.0082 -0.0027 -0.662 0.260 -8.371
H -0.0008 0.0003 -0.0027 -1.475 5.458 -2.238
H -0.0003 0.0006 0.0002 0.488 2.369 0.666

**COCN(C=O)CCC(C)=O**

Energy above the relaxed shape: 0.0114 hartree

24
forces, positions
C 0.0108 -0.0319 0.0062 -0.884 -1.092 4.538
O -0.0147 0.0018 -0.0083 -0.554 -1.653 1.953
C 0.0035 0.0153 0.0321 -2.828 -1.092 0.553
N 0.0057 -0.0214 -0.0250 -2.318 -1.151 -2.012
C -0.0278 -0.0138 0.0216 -2.365 -3.429 -3.276
O 0.0080 0.0047 -0.0022 -1.767 -3.830 -5.435
C 0.0193 0.0395 -0.0168 -1.130 0.920 -3.217
C -0.0252 -0.0160 0.0062 1.686 1.356 -2.476
C -0.0310 0.0139 0.0127 1.976 2.541 0.095
C 0.0075 0.0417 0.0205 4.408 1.985 1.399
O 0.0341 -0.0219 -0.0146 0.281 3.890 1.011
H -0.0007 0.0245 0.0019 -1.174 0.860 4.854
H 0.0031 0.0000 -0.0038 -2.485 -2.127 5.373
H -0.0089 0.0061 -0.0003 0.866 -1.753 5.454
H -0.0017 -0.0053 0.0015 -4.288 -2.451 1.034
H 0.0048 -0.0112 -0.0040 -3.495 0.829 1.103
H 0.0118 0.0116 -0.0097 -3.316 -4.926 -2.062
H 0.0036 -0.0132 -0.0041 -2.161 2.701 -2.794
H -0.0043 0.0022 0.0071 -1.149 0.545 -5.259
H 0.0031 0.0061 -0.0115 2.593 2.635 -3.765
H 0.0051 0.0032 0.0033 2.628 -0.475 -2.608
H -0.0012 -0.0017 -0.0053 6.040 2.375 0.213
H -0.0017 -0.0252 0.0037 4.498 0.084 1.986
H -0.0032 -0.0089 -0.0112 4.600 3.206 3.102